Reaction thermochemistry (calculated, isolated molecules, 298.15 K, machine-learned potential, ±0.02 eV)

reaction: type | reaction enthalpy (eV) | ΔG (eV)
CC(Br)CCl → CC=CCl + hydrogen bromide, Br: loss of hydrogen bromide | 0.762 | 0.284
CC(Br)CCl + methane, C → CC(C)Br + chloromethane, CCl: exchange of groups with methane | 0.163 | 0.109
CC(Br)CCl → C=CCCl + hydrogen bromide, Br: loss of hydrogen bromide | 0.871 | 0.402
CC(Br)CCl + water, O → CC(Br)CO + hydrogen chloride, Cl: exchange of chlorine for hydroxyl | 0.194 | 0.223
CC(Br)CF → C=CCF + hydrogen bromide, Br: loss of hydrogen bromide | 0.870 | 0.410
CC(Br)CF + hydrogen chloride, Cl → CC(Cl)CF + hydrogen bromide, Br: exchange of bromine for chlorine | 0.086 | 0.084
CC(Br)CF + ammonia, N → CC(N)CF + hydrogen bromide, Br: exchange of bromine for amino | 0.161 | 0.190
CC(Br)CF + chlorine, ClCl → FCC(Br)CCl + hydrogen chloride, Cl: chlorination of a saturated carbon | -1.141 | -1.119
CC(Br)N(C)C + hydrogen chloride, Cl → CC(Cl)N(C)C + hydrogen bromide, Br: exchange of bromine for chlorine | 0.135 | 0.138
CC(Br)N(C)C + chlorine, ClCl → CC(Br)N(C)CCl + hydrogen chloride, Cl: chlorination of a saturated carbon | -1.246 | -1.228
CC(Br)N(C)C → C=CN(C)C + hydrogen bromide, Br: loss of hydrogen bromide | 0.890 | 0.433
CC(Br)N(C)C + ammonia, N → CC(N)N(C)C + hydrogen bromide, Br: exchange of bromine for amino | 0.412 | 0.448
CC(Br)OC(F)(F)F + chlorine, ClCl → FC(F)(F)OC(Br)CCl + hydrogen chloride, Cl: chlorination of a saturated carbon | -1.105 | -1.083
CC(Br)OC(F)(F)F + methane, C → ethane, CC + FC(F)(F)OCBr: exchange of groups with methane | 0.353 | 0.304
CC(Br)OC(F)(F)F → C=COC(F)(F)F + hydrogen bromide, Br: loss of hydrogen bromide | 0.753 | 0.269
CC(Br)OC(F)(F)F + hydrogen chloride, Cl → CC(Cl)OC(F)(F)F + hydrogen bromide, Br: exchange of bromine for chlorine | 0.040 | 0.037
CC(Br)Oc1ccccc1 + methane, C → BrCOc1ccccc1 + ethane, CC: exchange of groups with methane | 0.346 | 0.301
CC(Br)Oc1ccccc1 + nitric acid, O[N+](=O)[O-] → CC(Br)Oc1ccccc1[N+](=O)[O-] + water, O: nitration of the aromatic ring with nitric acid | -1.096 | -1.029
CC(Br)Oc1ccccc1 + ammonia, N → CC(N)Oc1ccccc1 + hydrogen bromide, Br: exchange of bromine for amino | -0.003 | 0.020
CC(Br)Oc1ccccc1 + chlorine, ClCl → ClCC(Br)Oc1ccccc1 + hydrogen chloride, Cl: chlorination of a saturated carbon | -1.111 | -1.097
CC(Br)S(C)(=O)=O + hydrogen chloride, Cl → CC(Cl)S(C)(=O)=O + hydrogen bromide, Br: exchange of bromine for chlorine | 0.082 | 0.080
CC(Br)S(C)(=O)=O → C=CS(C)(=O)=O + hydrogen bromide, Br: loss of hydrogen bromide | 0.796 | 0.335
CC(Br)S(C)(=O)=O + chlorine, ClCl → CC(Cl)(Br)S(C)(=O)=O + hydrogen chloride, Cl: chlorination of a saturated carbon | -1.062 | -1.024
CC(Br)S(C)(=O)=O + methane, C → ethane, CC + CS(=O)(=O)CBr: exchange of groups with methane | 0.286 | 0.241